A distorted molecule, calculated positions (Å) and forces (eV/Å, ±0.009). Atoms in the order of the SMILES, hydrogens last

C#CC/C=C(/C1CCC1)C1CC1:

Energy above the relaxed shape: 1.066 eV

| atom | x (Å) | y (Å) | z (Å) | Fx (eV/Å) | Fy (eV/Å) | Fz (eV/Å) |
| --- | --- | --- | --- | --- | --- | --- |
| C1 | -1.885 | 1.029 | -4.005 | 4.066 | 4.867 | 15.204 |
| C2 | -1.558 | 1.428 | -2.776 | -2.203 | -2.655 | -8.265 |
| C3 | -1.192 | 1.833 | -1.417 | 0.019 | -0.002 | 0.031 |
| C4 | -1.120 | 0.661 | -0.474 | 0.001 | -0.056 | 0.011 |
| C5 | -0.004 | 0.147 | 0.057 | -0.024 | 0.030 | -0.024 |
| C6 | -0.055 | -0.975 | 1.045 | -0.002 | -0.006 | 0.024 |
| C7 | -1.370 | -1.412 | 1.722 | 0.006 | -0.016 | -0.001 |
| C8 | -0.556 | -1.688 | 3.005 | -0.029 | 0.028 | -0.003 |
| C9 | 0.529 | -0.733 | 2.463 | 0.022 | -0.016 | 0.012 |
| C10 | 1.373 | 0.633 | -0.248 | 0.006 | -0.004 | -0.011 |
| C11 | 2.350 | -0.311 | -0.902 | -0.001 | -0.030 | 0.001 |
| C12 | 1.840 | 0.884 | -1.655 | 0.008 | 0.024 | -0.018 |
| H13 | -2.116 | 0.754 | -4.868 | -1.857 | -2.196 | -6.921 |
| H14 | -0.241 | 2.362 | -1.442 | 0.008 | -0.006 | -0.021 |
| H15 | -1.941 | 2.538 | -1.053 | -0.023 | 0.012 | -0.015 |
| H16 | -2.072 | 0.213 | -0.217 | 0.002 | 0.008 | -0.004 |
| H17 | 0.442 | -1.853 | 0.623 | 0.003 | -0.001 | -0.009 |
| H18 | -2.032 | -0.558 | 1.865 | -0.008 | 0.007 | 0.006 |
| H19 | -1.931 | -2.231 | 1.275 | 0.005 | 0.004 | 0.003 |
| H20 | -1.016 | -1.444 | 3.960 | 0.008 | -0.005 | -0.008 |
| H21 | -0.197 | -2.715 | 3.033 | 0.007 | -0.006 | -0.001 |
| H22 | 1.574 | -0.981 | 2.637 | -0.013 | 0.006 | -0.006 |
| H23 | 0.340 | 0.293 | 2.780 | 0.002 | 0.001 | -0.002 |
| H24 | 1.806 | 1.270 | 0.515 | 0.005 | 0.006 | 0.011 |
| H25 | 1.972 | -1.277 | -1.204 | 0.011 | 0.018 | 0.007 |
| H26 | 3.373 | -0.306 | -0.557 | -0.013 | 0.003 | -0.004 |
| H27 | 2.518 | 1.707 | -1.825 | -0.006 | -0.009 | 0.006 |
| H28 | 1.137 | 0.697 | -2.453 | 0.001 | -0.003 | -0.002 |

Bond to hydrogen, length, relaxed length, force on H away from its neighbour:
C1–H13 0.935 1.062 7.495
C3–H14 1.089 1.089 0.005
C3–H15 1.091 1.091 0.019
C4–H16 1.083 1.083 -0.006
C6–H17 1.094 1.094 0.006
C7–H18 1.090 1.090 0.011
C7–H19 1.089 1.089 -0.007
C8–H20 1.088 1.088 -0.012
C8–H21 1.088 1.088 0.008
C9–H22 1.088 1.088 -0.015
C9–H23 1.090 1.090 0.000
C10–H24 1.084 1.084 0.013
C11–H25 1.080 1.080 -0.022
C11–H26 1.080 1.080 -0.014
C12–H27 1.080 1.080 -0.012
C12–H28 1.080 1.080 0.001